**Electron affinities of radicals, calculated (gas phase, 298.15 K, machine-learned potential, ±0.02 eV)**

radical	anion	electron affinity (eV)
N#C[CH]NC(N)=O	N#C[CH-]NC(N)=O	1.871
N#CC[N]C(N)=O	N#CC[N-]C(N)=O	3.144
N#CCNC([NH])=O	N#CCNC([NH-])=O	3.153
CSc1cc([O])n[nH]1	CSc1cc([O-])n[nH]1	2.154
CSC1=CC(O)=N[N]1	CSc1cc(O)n[n-]1	2.519
CC(C)C1CCCC(C[O])C1	CC(C)C1CCCC(C[O-])C1	1.919